# Reaction thermochemistry, computed (isolated molecules, 298.15 K, ±0.04 eV)

| reaction | type | ΔH (eV) |
| --- | --- | --- |
| CNS(=O)(=O)c1nc(S(C)(=O)=O)n(CC=O)n1 + C (methane) = C=O (formaldehyde) + CCn1nc(S(=O)(=O)NC)nc1S(C)(=O)=O | exchange of groups with methane | 0.304 |
| CNS(=O)(=O)c1nc(S(C)(=O)=O)n(CC=O)n1 + C#N (hydrogen cyanide) = CNS(=O)(=O)c1nc(S(C)(=O)=O)n(CC(O)C#N)n1 | addition of hydrogen cyanide to the carbonyl group | -0.639 |
| CNS(=O)(=O)c1nc(S(C)(=O)=O)n(CC=O)n1 + NO (hydroxylamine) = CNS(=O)(=O)c1nc(S(C)(=O)=O)n(CC=NO)n1 + O (water) | oxime formation | -0.525 |
| CNS(=O)(=O)c1nc(S(C)(=O)=O)n(CC=O)n1 + OO (hydrogen peroxide) = CNS(=O)(=O)c1nc(S(C)(=O)=O)n(CC(=O)O)n1 + O (water) | oxidation of the C(=O)-H group with hydrogen peroxide | -3.715 |
| CP(C)PCc1ccc(C#N)cc1 + O (water) = CP(C)PCc1ccc(C(N)=O)cc1 | addition of water to the C≡N bond | -0.742 |
| CP(C)PCc1ccc(C#N)cc1 + ClCl (chlorine) = CP(C)PCc1ccc(C#N)cc1Cl + Cl (hydrogen chloride) | chlorination of the aromatic ring | -1.257 |
| CP(C)PCc1ccc(C#N)cc1 + ClCl (chlorine) = CP(C)PCc1ccc(C#N)c(Cl)c1 + Cl (hydrogen chloride) | chlorination of the aromatic ring | -1.177 |
| CP(C)PCc1ccc(C#N)cc1 + ClCl (chlorine) = CP(CCl)PCc1ccc(C#N)cc1 + Cl (hydrogen chloride) | chlorination of a saturated carbon | -1.091 |
| COCC(=O)Nc1cccc(C(F)(F)F)c1 + ClCl (chlorine) = COC(Cl)C(=O)Nc1cccc(C(F)(F)F)c1 + Cl (hydrogen chloride) | chlorination of a saturated carbon | -1.289 |
| COCC(=O)Nc1cccc(C(F)(F)F)c1 + ClCl (chlorine) = COCC(=O)Nc1cc(C(F)(F)F)ccc1Cl + Cl (hydrogen chloride) | chlorination of the aromatic ring | -1.265 |
| COCC(=O)Nc1cccc(C(F)(F)F)c1 + O[N+](=O)[O-] (nitric acid) = COCC(=O)Nc1ccc([N+](=O)[O-])c(C(F)(F)F)c1 + O (water) | nitration of the aromatic ring with nitric acid | -0.960 |
| COCC(=O)Nc1cccc(C(F)(F)F)c1 + ClCl (chlorine) = COCC(=O)Nc1ccc(Cl)c(C(F)(F)F)c1 + Cl (hydrogen chloride) | chlorination of the aromatic ring | -1.126 |